Bond lengths and angles, computed (isolated molecules, atoms numbered as in the SMILES, hydrogens last)

**C1CC[C@@H]2C[C@@H]3CCNC[C@@H]3N[C@@H]2CC1**

| bond | length (Å) |
| --- | --- |
| C1-C2 | 1.525 |
| C2-C3 | 1.530 |
| C3-C4 | 1.526 |
| C4-C5 | 1.526 |
| C5-C6 | 1.528 |
| C6-C7 | 1.522 |
| C7-C8 | 1.530 |
| C8-N9 | 1.467 |
| N9-C10 | 1.455 |
| C10-C11 | 1.526 |
| C11-N12 | 1.455 |
| N12-C13 | 1.467 |
| C13-C14 | 1.527 |
| C14-C15 | 1.527 |
| C15-C1 | 1.523 |
| C13-C4 | 1.551 |
| C11-C6 | 1.544 |

| angle | value (degrees) |
| --- | --- |
| C2-C1-C15 | 115.0 |
| C1-C2-C3 | 113.4 |
| C2-C3-C4 | 116.0 |
| C3-C4-C5 | 110.5 |
| C3-C4-C13 | 115.2 |
| C5-C4-C13 | 109.8 |
| C4-C5-C6 | 111.2 |
| C5-C6-C7 | 111.6 |
| C5-C6-C11 | 109.4 |
| C7-C6-C11 | 109.8 |
| C6-C7-C8 | 111.5 |
| C7-C8-N9 | 109.7 |
| C8-N9-C10 | 111.7 |
| N9-C10-C11 | 108.0 |

**C1CC[C@@H]2C[C@@H]3CCNC[C@H]3N[C@@H]2CC1**

| bond | length (Å) |
| --- | --- |
| C1-C2 | 1.529 |
| C2-C3 | 1.530 |
| C3-C4 | 1.530 |
| C4-C5 | 1.530 |
| C5-C6 | 1.523 |
| C6-C7 | 1.523 |
| C7-C8 | 1.527 |
| C8-N9 | 1.461 |
| N9-C10 | 1.458 |
| C10-C11 | 1.524 |
| C11-N12 | 1.457 |
| N12-C13 | 1.471 |
| C13-C14 | 1.538 |
| C14-C15 | 1.526 |
| C15-C1 | 1.535 |
| C13-C4 | 1.537 |
| C11-C6 | 1.523 |

| angle | value (degrees) |
| --- | --- |
| C2-C1-C15 | 115.5 |
| C1-C2-C3 | 112.6 |
| C2-C3-C4 | 118.1 |
| C3-C4-C5 | 112.6 |
| C3-C4-C13 | 115.3 |
| C5-C4-C13 | 110.5 |
| C4-C5-C6 | 110.7 |
| C5-C6-C7 | 113.8 |
| C5-C6-C11 | 110.4 |
| C7-C6-C11 | 109.6 |
| C6-C7-C8 | 110.4 |
| C7-C8-N9 | 113.9 |
| C8-N9-C10 | 111.7 |
| N9-C10-C11 | 113.3 |

**C1CC[C@@H]2C[C@H]3CCNC[C@@H]3N[C@@H]2CC1**

| bond | length (Å) |
| --- | --- |
| C1-C2 | 1.528 |
| C2-C3 | 1.527 |
| C3-C4 | 1.529 |
| C4-C5 | 1.535 |
| C5-C6 | 1.525 |
| C6-C7 | 1.524 |
| C7-C8 | 1.521 |
| C8-N9 | 1.459 |
| N9-C10 | 1.458 |
| C10-C11 | 1.518 |
| C11-N12 | 1.458 |
| N12-C13 | 1.462 |
| C13-C14 | 1.526 |
| C14-C15 | 1.528 |
| C15-C1 | 1.532 |
| C13-C4 | 1.533 |
| C11-C6 | 1.525 |

| angle | value (degrees) |
| --- | --- |
| C2-C1-C15 | 115.5 |
| C1-C2-C3 | 112.8 |
| C2-C3-C4 | 117.1 |
| C3-C4-C5 | 110.4 |
| C3-C4-C13 | 116.6 |
| C5-C4-C13 | 107.9 |
| C4-C5-C6 | 111.8 |
| C5-C6-C7 | 113.1 |
| C5-C6-C11 | 110.4 |
| C7-C6-C11 | 109.5 |
| C6-C7-C8 | 110.4 |
| C7-C8-N9 | 109.5 |
| C8-N9-C10 | 111.5 |
| N9-C10-C11 | 108.8 |

**COC/C=N/CC(C)(C)C**

| bond | length (Å) |
| --- | --- |
| C1-O2 | 1.413 |
| O2-C3 | 1.412 |
| C3-C4 | 1.501 |
| C4=N5 | 1.267 |
| N5-C6 | 1.451 |
| C6-C7 | 1.533 |
| C7-C8 | 1.526 |
| C7-C9 | 1.526 |
| C7-C10 | 1.526 |

| angle | value (degrees) |
| --- | --- |
| C1-O2-C3 | 111.9 |
| O2-C3-C4 | 111.9 |
| C3-C4-N5 | 121.5 |
| C4-N5-C6 | 117.4 |
| N5-C6-C7 | 111.8 |
| C6-C7-C8 | 107.8 |
| C6-C7-C9 | 110.1 |
| C6-C7-C10 | 109.8 |
| C8-C7-C9 | 109.7 |
| C8-C7-C10 | 109.6 |
| C9-C7-C10 | 109.9 |

**CS/C=C/C(=O)O**

| bond | length (Å) |
| --- | --- |
| C1-S2 | 1.802 |
| S2-C3 | 1.728 |
| C3=C4 | 1.340 |
| C4-C5 | 1.468 |
| C5=O6 | 1.208 |
| C5-O7 | 1.351 |

| angle | value (degrees) |
| --- | --- |
| C1-S2-C3 | 100.0 |
| S2-C3-C4 | 124.4 |
| C3-C4-C5 | 118.7 |
| C4-C5-O6 | 126.2 |
| C4-C5-O7 | 111.5 |
| O6-C5-O7 | 122.3 |

**CS/C=C\C(=O)O**

| bond | length (Å) |
| --- | --- |
| C1-S2 | 1.807 |
| S2-C3 | 1.728 |
| C3=C4 | 1.346 |
| C4-C5 | 1.458 |
| C5=O6 | 1.210 |
| C5-O7 | 1.351 |

| angle | value (degrees) |
| --- | --- |
| C1-S2-C3 | 98.3 |
| S2-C3-C4 | 126.6 |
| C3-C4-C5 | 121.4 |
| C4-C5-O6 | 125.0 |
| C4-C5-O7 | 112.5 |
| O6-C5-O7 | 122.5 |